Isomers (calculated, isolated molecules, 298.15 K)

C2H2BF3N4O2 (±0.5 kcal/mol):

isomer: relative enthalpy (kcal/mol)
OB(O)n1nnc(C(F)(F)F)n1: 0.0
OB(O)n1nnnc1C(F)(F)F: 7.7

C4H9ClO2Si (±0.4 kcal/mol):

O=C(O)C[SiH2]CCCl: 0.0
COC(=O)C[SiH2]CCl: 13.0

C8H11NS (±0.2 kcal/mol):

CSC1(/C=C\C#N)CCC1: 0.0
CSC1(/C=C/C#N)CCC1: 0.4

C8H10O2 (±0.5 kcal/mol):

C=C/C(=C\C(=O)O)C1CC1: 0.0
CC#C/C=C\CCC(=O)O: 2.4

C5H6Cl2 (±0.3 kcal/mol):

Cl/C=C\C=C\CCl: 0.0
C=C(/C=C/Cl)CCl: 1.0
Cl/C=C(\Cl)C1CC1: 10.4
Cl/C=C\[C@@H]1C[C@@H]1Cl: 11.1
C#CC[C@@H](Cl)CCl: 14.5
C#CCCC(Cl)Cl: 16.3
ClCC1=C[C@@H]1CCl: 32.9

C8H8N2O2S (±0.6 kcal/mol):

O=C(O)NC(=S)Nc1ccccc1: 0.0
CS(=O)(=O)c1nc2ccccc2[nH]1: 29.6
CSc1cc(CO)cc2nnoc12: 69.4
C[S@@](=O)c1cc(-c2ccco2)n[nH]1: 71.7
CC#Cc1nccc(S(C)(=O)=O)n1: 79.1
C#CCc1nccc(S(C)(=O)=O)n1: 81.6
NC(=S)Cc1ccc([N+](=O)[O-])cc1: 83.3
O=[N+]([O-])c1ccc([C@@H]2N[C@H]2S)cc1: 111.1

C11H16ClF3O2 (±0.3 kcal/mol):

CO[C@@H]1C[C@@H]2[C@H](C)C[C@@](Cl)(OC(F)(F)F)[C@@H]2C1: 0.0
CO[C@@H]1C[C@@H]2[C@@H](C)C[C@](Cl)(OC(F)(F)F)[C@H]2C1: 5.8
CO[C@@H]1C[C@@H]2[C@H](C)C[C@@](Cl)(OC(F)(F)F)[C@H]2C1: 7.6
CO[C@@H]1C[C@@H]2[C@@H](C1)[C@@](Cl)(OC(F)(F)F)C[C@@H]2C: 8.1

C13H16ClF2N3O (±0.3 kcal/mol):

CNC(F)(F)c1cc2c(nc1Cl)CC[C@@H](/C=N/OC)C2: 0.0
CNC(F)(F)c1cc2c(nc1Cl)CC[C@@H](/C=N\OC)C2: 0.5